## Conformers (calculated, isolated molecules, atoms numbered as in the SMILES, hydrogens last, ±0.4 kJ/mol)

### Nc1ccc(O)c(S[C@@H]2CC[C@@H](/C=N/O)S[C@@H]2F)c1

conformer,shape,energy above the lowest (kJ/mol)
1,H20-N1-C2-C3 -158°; C4-C5-O6-H24 -171°; C5-C7-S8-C9 80°; C7-S8-C9-C10 -175°; C11-C12-C13-N14 5°; S8 on C9 equatorial; C13 on C12 equatorial; F18 on C17 axial,0.00
2,H20-N1-C2-C3 29°; C4-C5-O6-H24 -179°; C5-C7-S8-C9 101°; C7-S8-C9-C10 -70°; C11-C12-C13-N14 -122°; S8 on C9 equatorial; C13 on C12 equatorial; F18 on C17 axial,1.77
3,H20-N1-C2-C3 30°; C4-C5-O6-H24 175°; C5-C7-S8-C9 -96°; C7-S8-C9-C10 33°; C11-C12-C13-N14 -121°; S8 on C9 equatorial; C13 on C12 equatorial; F18 on C17 axial,2.55
4,H20-N1-C2-C3 -155°; C4-C5-O6-H24 171°; C5-C7-S8-C9 -83°; C7-S8-C9-C10 -78°; C11-C12-C13-N14 -121°; S8 on C9 equatorial; C13 on C12 equatorial; F18 on C17 axial,2.68
5,H20-N1-C2-C3 30°; C4-C5-O6-H24 -179°; C5-C7-S8-C9 100°; C7-S8-C9-C10 53°; C11-C12-C13-N14 4°; S8 on C9 equatorial; C13 on C12 equatorial; F18 on C17 axial,7.31

### Nc1ccc(O)c(S[C@@H]2CC[C@@H](/C=N\O)S[C@H]2F)c1

conformer,shape,energy above the lowest (kJ/mol)
1,H20-N1-C2-C3 -31°; C4-C5-O6-H24 -177°; C5-C7-S8-C9 90°; C7-S8-C9-C10 59°; C11-C12-C13-N14 -83°; S8 on C9 equatorial; C13 on C12 equatorial; F18 on C17 equatorial,0.00
2,H20-N1-C2-C3 158°; C4-C5-O6-H24 172°; C5-C7-S8-C9 -80°; C7-S8-C9-C10 -79°; C11-C12-C13-N14 -87°; S8 on C9 equatorial; C13 on C12 equatorial; F18 on C17 equatorial,6.50
3,H20-N1-C2-C3 -30°; C4-C5-O6-H24 -171°; C5-C7-S8-C9 83°; C7-S8-C9-C10 -148°; C11-C12-C13-N14 -114°; S8 on C9 equatorial; C13 on C12 equatorial; F18 on C17 equatorial,6.69
4,H20-N1-C2-C3 -30°; C4-C5-O6-H24 176°; C5-C7-S8-C9 -95°; C7-S8-C9-C10 50°; C11-C12-C13-N14 -111°,8.29
5,H20-N1-C2-C3 156°; C4-C5-O6-H24 -177°; C5-C7-S8-C9 90°; C7-S8-C9-C10 58°; C11-C12-C13-N14 55°; S8 on C9 equatorial; C13 on C12 equatorial; F18 on C17 equatorial,10.20

### Nc1ccc(S(=O)(=O)N[C@@H]2CCC[C@H]3CCCC[C@@H]32)cc1

conformer,shape,energy above the lowest (kJ/mol)
1,H22-N1-C2-C3 24°; C4-C5-S6-O7 135°; C5-S6-N9-C10 95°; S6-N9-C10-C11 -72°; N9 on C10 axial; C15 on C14 equatorial; C18 on C19 equatorial; C13 on C14 equatorial; C10 on C19 equatorial,0.00
2,H22-N1-C2-C3 158°; C4-C5-S6-O7 -32°; C5-S6-N9-C10 58°; S6-N9-C10-C11 -102°,22.37
3,H22-N1-C2-C3 -25°; C4-C5-S6-O7 -31°; C5-S6-N9-C10 60°; S6-N9-C10-C11 -101°,23.10
4,H22-N1-C2-C3 158°; C4-C5-S6-O7 -22°; C5-S6-N9-C10 -68°; S6-N9-C10-C11 -102°,23.73
5,H22-N1-C2-C3 158°; C4-C5-S6-O7 -31°; C5-S6-N9-C10 61°; S6-N9-C10-C11 -103°,25.98

### Nc1ccc(S)c(S)c1

conformer,shape,energy above the lowest (kJ/mol)
1,H10-N1-C2-C3 -26°; C4-C5-S6-H14 -115°; C5-C7-S8-H15 16°,0.00
2,H10-N1-C2-C3 -158°; C4-C5-S6-H14 -170°; C5-C7-S8-H15 -117°,9.04